Electron affinities of radicals, calculated (isolated molecules, 298.15 K, ±0.5 kcal/mol):

radical                    anion                       electron affinity (kcal/mol)
N#Cc1ccc(C([O])=O)cc1      N#Cc1ccc(C(=O)[O-])cc1      94.6
[O]C(=O)C1CCCC1S           O=C([O-])C1CCCC1S           86.5
O=C(O)[C]1CCCC1S           O=C(O)[C-]1CCCC1S           43.3
O=C(O)C1CCCC1[S]           O=C(O)C1CCCC1[S-]           69.3
CC(C)=Cc1ccc([NH])cc1      CC(C)=Cc1ccc([NH-])cc1      39.6
[O]P(=O)(O)Oc1ccc(C=O)cc1  O=Cc1ccc(OP(=O)([O-])O)cc1  114.1